Conformers (computed, isolated molecules, atoms numbered as in the SMILES, hydrogens last, from a machine-learned potential, ±0.4 kJ/mol):

Cc1cnc(NC(=O)c2cnsn2)nn1:

conformer,shape,ΔE (kJ/mol)
1,N4-C5-N6-C7 0°; C5-N6-C7-O8 1°; N6-C7-C9-C10 180°,0.00
2,N4-C5-N6-C7 180°; C5-N6-C7-O8 0°; N6-C7-C9-C10 -180°,4.31
3,N4-C5-N6-C7 -20°; C5-N6-C7-O8 159°; N6-C7-C9-C10 148°,13.31
4,N4-C5-N6-C7 165°; C5-N6-C7-O8 158°; N6-C7-C9-C10 145°,13.72

CN(C)/C=N/C(=O)Cc1ccncc1:

conformer,shape,ΔE (kJ/mol)
1,C1-N2-C4-N5 0°; C4-N5-C6-O7 12°; N5-C6-C8-C9 74°; C6-C8-C9-C10 77°,0.00
2,C1-N2-C4-N5 0°; C4-N5-C6-O7 -12°; N5-C6-C8-C9 -67°; C6-C8-C9-C10 -83°,0.03
3,C1-N2-C4-N5 -180°; C4-N5-C6-O7 10°; N5-C6-C8-C9 70°; C6-C8-C9-C10 77°,0.05
4,C1-N2-C4-N5 0°; C4-N5-C6-O7 16°; N5-C6-C8-C9 73°; C6-C8-C9-C10 -93°,0.06
5,C1-N2-C4-N5 180°; C4-N5-C6-O7 8°; N5-C6-C8-C9 76°; C6-C8-C9-C10 74°,0.12

N#CCCCC(N)=O:

conformer,shape,ΔE (kJ/mol)
1,C2-C3-C4-C5 -57°; C3-C4-C5-C6 -64°; C4-C5-C6-N7 162°; C5-C6-N7-H15 -177°,0.00
2,C2-C3-C4-C5 -59°; C3-C4-C5-C6 -176°; C4-C5-C6-N7 -154°; C5-C6-N7-H15 8°,6.06
3,C2-C3-C4-C5 -176°; C3-C4-C5-C6 -67°; C4-C5-C6-N7 170°; C5-C6-N7-H15 6°,6.41
4,C2-C3-C4-C5 179°; C3-C4-C5-C6 66°; C4-C5-C6-N7 106°; C5-C6-N7-H15 3°,9.57

16
N#CCCCC(N)=O conformer 1, 0.00 kJ/mol
N 0.1685 -2.3416 -2.0300
C 0.5680 -1.9531 -1.0167
C 1.0136 -1.4188 0.2708
C -0.1510 -0.8148 1.0609
C -0.8762 0.2801 0.2966
C 0.0177 1.4760 0.0258
N -0.4127 2.3035 -0.9603
O 1.0261 1.6990 0.6696
H 1.4824 -2.2233 0.8350
H 1.7706 -0.6576 0.0874
H 0.2516 -0.4058 1.9851
H -0.8610 -1.6004 1.3178
H -1.2763 -0.1070 -0.6428
H -1.7265 0.6386 0.8794
H 0.1647 3.0865 -1.2060
H -1.1595 2.0386 -1.5724

16
N#CCCCC(N)=O conformer 2, 6.06 kJ/mol
N -2.9471 1.5139 0.6746
C -2.0918 0.9579 1.2188
C -0.9783 0.2524 1.8560
C 0.2774 0.2689 0.9833
C 0.0458 -0.3838 -0.3685
C 1.3255 -0.4521 -1.1785
N 1.1521 -0.4873 -2.5250
O 2.4242 -0.5063 -0.6615
H -1.2961 -0.7728 2.0496
H -0.7829 0.7202 2.8196
H 0.6097 1.2973 0.8428
H 1.0774 -0.2544 1.5024
H -0.7296 0.1441 -0.9263
H -0.3047 -1.4110 -0.2348
H 0.2521 -0.3575 -2.9432
H 1.9663 -0.5296 -3.1096

16
N#CCCCC(N)=O conformer 3, 6.41 kJ/mol
N -3.9005 -0.6644 -1.1386
C -2.7837 -0.7288 -0.8475
C -1.3651 -0.7797 -0.4976
C -0.7047 0.5940 -0.6294
C 0.7894 0.5339 -0.3613
C 1.1142 0.1938 1.0824
N 2.4245 -0.0723 1.3259
O 0.2717 0.1583 1.9581
H -0.8810 -1.5021 -1.1563
H -1.2703 -1.1381 0.5258
H -1.1730 1.2802 0.0735
H -0.8735 0.9811 -1.6337
H 1.2738 -0.1933 -1.0175
H 1.2443 1.5021 -0.5804
H 3.1236 0.0486 0.6193
H 2.7103 -0.2131 2.2774

16
N#CCCCC(N)=O conformer 4, 9.57 kJ/mol
N -2.0137 -2.5772 2.3038
C -1.2642 -2.1289 1.5462
C -0.3184 -1.5245 0.6090
C -0.0437 -0.0637 0.9737
C 0.9533 0.6034 0.0227
C 0.3839 0.7294 -1.3733
N -0.0012 1.9772 -1.7440
O 0.2457 -0.2346 -2.1045
H -0.7155 -1.6013 -0.4011
H 0.6067 -2.1007 0.6323
H 0.3523 -0.0190 1.9879
H -0.9838 0.4900 0.9763
H 1.2306 1.5798 0.4198
H 1.8578 0.0001 -0.0483
H 0.1272 2.7724 -1.1510
H -0.4171 2.0976 -2.6494

NC(=O)CC(=O)c1cccc(C(F)(F)F)c1:

conformer,shape,ΔE (kJ/mol)
1,H17-N1-C2-O3 6°; N1-C2-C4-C5 62°; C2-C4-C5-O6 -90°; C4-C5-C7-C8 -14°; C10-C11-C12-F13 97°,0.00
2,H17-N1-C2-O3 -7°; N1-C2-C4-C5 -64°; C2-C4-C5-O6 91°; C4-C5-C7-C8 14°; C10-C11-C12-F13 -148°,0.03
3,H17-N1-C2-O3 -168°; N1-C2-C4-C5 -65°; C2-C4-C5-O6 90°; C4-C5-C7-C8 -168°; C10-C11-C12-F13 142°,1.08
4,H17-N1-C2-O3 -167°; N1-C2-C4-C5 -24°; C2-C4-C5-O6 14°; C4-C5-C7-C8 174°; C10-C11-C12-F13 65°; hydrogen bond N1-H···O6 1.95 Å,2.92